**Reaction energies (computed, gas phase, 298.15 K, ±3 kJ/mol)**

reaction	type	reaction enthalpy (kJ/mol)	ΔG (kJ/mol)
NC(=O)N1CCOC(CO)C1 + methane, C ⇌ CC1CN(C(N)=O)CCO1 + methanol, CO	exchange of groups with methane	26	12
NC(=O)N1CCOC(CO)C1 + chlorine, ClCl ⇌ NC(=O)N1CCOC(CO)C1Cl + hydrogen chloride, Cl	chlorination of a saturated carbon	-130	-133
NC(=O)N1CCOC(CO)C1 + chlorine, ClCl ⇌ NC(=O)N1CCOC(C(O)Cl)C1 + hydrogen chloride, Cl	chlorination of a saturated carbon	-134	-135
NC(=O)N1CCOC(CO)C1 + water, O ⇌ ammonia, N + O=C(O)N1CCOC(CO)C1	hydrolysis of the C(=O)-N bond	-6	-11
CC(=O)N(C)CCN + methane, C ⇌ CC(=O)N(C)C + ethylamine, CCN	exchange of groups with methane	23	9
CC(=O)N(C)CCN + chlorine, ClCl ⇌ CC(=O)N(CCl)CCN + hydrogen chloride, Cl	chlorination of a saturated carbon	-132	-131
CC(=O)N(C)CCN + chlorine, ClCl ⇌ CC(=O)N(C)C(Cl)CN + hydrogen chloride, Cl	chlorination of a saturated carbon	-134	-133
CC(=O)N(C)CCN + water, O ⇌ acetic acid, CC(=O)O + CNCCN	hydrolysis of the C(=O)-N bond	24	15